**Computed bond dissociation enthalpies (gas phase, 298.15 K, some bonds left out, machine-learned potential, ±1.9 kJ/mol)**

CSCC(C=O)C1CO1

bond,radicals formed,bond dissociation enthalpy (kJ/mol)
C-C,[CH2]SC + O=C[CH]C1CO1,296.1
C-S,C[S] + [CH2]C(C=O)C1CO1,305.3
C-S,[CH3] + O=CC(C[S])C1CO1,308.4
C-C,CSC[CH]C1CO1 + [CH]=O,327.7
C-H,CSC[C](C=O)C1CO1 + [H],356.0
C-C,CSC[CH]C=O + [CH]1CO1,356.9
C-H,CSCC([C]=O)C1CO1 + [H],376.2
C-H,CS[CH]C(C=O)C1CO1 + [H],385.5
C-H,[CH2]SCC(C=O)C1CO1 + [H],390.5
C-H,CSCC(C=O)[C]1CO1 + [H],432.6
C-H,CSCC(C=O)C1[CH]O1 + [H],436.9

NCC1CCN(Cl)C1

bond,radicals formed,bond dissociation enthalpy (kJ/mol)
Cl-N,NCC1CC[N]C1 + [Cl],234.7
C-C,[CH2]N + ClN1C[CH]CC1,336.9
C-N,[NH2] + [CH2]C1CCN(Cl)C1,360.6
C-H,N[CH]C1CCN(Cl)C1 + [H],380.1
C-H,NC[C]1CCN(Cl)C1 + [H],404.8
C-H,NCC1[CH]CN(Cl)C1 + [H],411.2
N-H,[NH]CC1CCN(Cl)C1 + [H],416.3

CC(C)c1c[nH]cn1

bond,radicals formed,bond dissociation enthalpy (kJ/mol)
C-C,[CH3] + C[CH]c1c[nH]cn1,327.0
C-H,C[C](C)c1c[nH]cn1 + [H],363.4
N-H,CC(C)C1=C[N]C=N1 + [H],393.1
C-H,[CH2]C(C)c1c[nH]cn1 + [H],426.1
C-C,C[CH]C + [c]1c[nH]cn1,449.2
C-H,CC(C)c1c[nH][c]n1 + [H],486.5
C-H,CC(C)c1[c][nH]cn1 + [H],503.4

C=CCC1CCCO1

bond,radicals formed,bond dissociation enthalpy (kJ/mol)
C-C,[CH2]C=C + [CH]1CCCO1,297.6
C-H,C=C[CH]C1CCCO1 + [H],363.1
C-H,C=CC[C]1CCCO1 + [H],388.3
C-H,C=CCC1CC[CH]O1 + [H],391.3
C-H,C=CCC1C[CH]CO1 + [H],409.8
C-H,C=CCC1[CH]CCO1 + [H],411.8
C-C,[CH]=C + [CH2]C1CCCO1,426.4
C-H,C=[C]CC1CCCO1 + [H],451.7
C-H,[CH]=CCC1CCCO1 + [H],463.9